## Reaction enthalpies from bond strengths, computed (isolated molecules, 298.15 K, bond dissociation enthalpies in kcal/mol, from a machine-learned potential, ±0.6 kcal/mol)

CSCOC(=O)c1cccc(OC(C)=O)c1 + [H][H] → CS + COC(=O)c1cccc(OC(C)=O)c1: ΔH -9.6 kcal/mol
  broken: S-C in CSCOC(=O)c1cccc(OC(C)=O)c1 71.7, H-H in [H][H] 104.1
  formed: S-H in CS 86.1, C-H in COC(=O)c1cccc(OC(C)=O)c1 99.3